**Calculated conformers (gas phase, atoms numbered as in the SMILES, hydrogens last, machine-learned potential, ±0.4 kJ/mol)**

**C[S@](=O)C[C@@H](F)Cl**

conformer	shape	energy above the lowest (kJ/mol)
1	C1-S2-C4-C5 172°; S2-C4-C5-F6 67°	0.0
2	C1-S2-C4-C5 -88°; S2-C4-C5-F6 65°	5.3
3	C1-S2-C4-C5 74°; S2-C4-C5-F6 149°	5.4
4	C1-S2-C4-C5 -56°; S2-C4-C5-F6 -173°	9.8
5	C1-S2-C4-C5 -103°; S2-C4-C5-F6 -59°	12.0

13
C[S@](=O)C[C@@H](F)Cl conformer 1, 0.0 kJ/mol
C -1.382 -0.855 1.361
S 0.144 0.071 1.179
O -0.183 1.499 1.397
C 0.233 -0.126 -0.625
C 1.352 0.732 -1.154
F 2.548 0.252 -0.706
Cl 1.357 0.700 -2.927
H -1.649 -0.813 2.413
H -2.155 -0.382 0.758
H -1.219 -1.889 1.058
H 0.412 -1.172 -0.875
H -0.717 0.214 -1.034
H 1.259 1.769 -0.845

13
C[S@](=O)C[C@@H](F)Cl conformer 2, 5.3 kJ/mol
C -0.068 -0.062 -1.860
S 0.913 -0.837 -0.575
O 0.766 -2.298 -0.755
C -0.166 -0.414 0.834
C 0.165 0.922 1.439
F -0.080 1.924 0.538
Cl -0.825 1.212 2.879
H 0.449 -0.253 -2.797
H -0.139 1.006 -1.672
H -1.049 -0.532 -1.869
H -1.212 -0.467 0.535
H 0.042 -1.202 1.557
H 1.204 1.001 1.747

13
C[S@](=O)C[C@@H](F)Cl conformer 3, 5.4 kJ/mol
C -0.869 -1.581 -0.420
S 0.507 -1.180 0.659
O -0.072 -0.812 1.974
C 1.057 0.380 -0.099
C 0.139 1.544 0.191
F 0.876 2.694 0.224
Cl -1.110 1.738 -1.056
H -1.240 -2.542 -0.072
H -0.514 -1.667 -1.446
H -1.643 -0.824 -0.335
H 1.231 0.236 -1.163
H 2.005 0.586 0.398
H -0.368 1.427 1.145

13
C[S@](=O)C[C@@H](F)Cl conformer 4, 9.8 kJ/mol
C 0.276 -1.514 0.771
S -0.828 -0.153 1.171
O -2.201 -0.703 1.132
C -0.661 0.740 -0.407
C 0.739 1.107 -0.824
F 0.675 1.907 -1.927
Cl 1.589 1.986 0.462
H 0.143 -2.242 1.567
H 1.308 -1.168 0.760
H -0.017 -1.951 -0.182
H -1.256 1.644 -0.292
H -1.122 0.098 -1.160
H 1.355 0.249 -1.073

**CN(C)CCCS**

conformer	shape	energy above the lowest (kJ/mol)
1	C1-N2-C4-C5 67°; N2-C4-C5-C6 48°; C4-C5-C6-S7 57°; C5-C6-S7-H20 -75°	0.0
2	C1-N2-C4-C5 166°; N2-C4-C5-C6 -57°; C4-C5-C6-S7 -63°; C5-C6-S7-H20 -68°	2.6
3	C1-N2-C4-C5 171°; N2-C4-C5-C6 -55°; C4-C5-C6-S7 180°; C5-C6-S7-H20 61°	3.4
4	C1-N2-C4-C5 -69°; N2-C4-C5-C6 -65°; C4-C5-C6-S7 80°; C5-C6-S7-H20 -57°	3.5
5	C1-N2-C4-C5 171°; N2-C4-C5-C6 -57°; C4-C5-C6-S7 -175°; C5-C6-S7-H20 -66°	4.5

**CC(=O)[C@H](N)C(=O)OCc1ccccc1**

conformer	shape	energy above the lowest (kJ/mol)
1	C1-C2-C4-N5 -146°; C2-C4-N5-H20 -150°; C2-C4-C6-O7 124°; C4-C6-O8-C9 -175°; C6-O8-C9-C10 83°	0.0
2	C1-C2-C4-N5 63°; C2-C4-N5-H20 -141°; C2-C4-C6-O7 127°; C4-C6-O8-C9 172°; C6-O8-C9-C10 -83°	0.5
3	C1-C2-C4-N5 -145°; C2-C4-N5-H20 -151°; C2-C4-C6-O7 126°; C4-C6-O8-C9 179°; C6-O8-C9-C10 -170°	1.0
4	C1-C2-C4-N5 176°; C2-C4-N5-H20 -96°; C2-C4-C6-O7 97°; C4-C6-O8-C9 177°; C6-O8-C9-C10 -179°	1.9
5	C1-C2-C4-N5 -156°; C2-C4-N5-H20 -152°; C2-C4-C6-O7 -73°; C4-C6-O8-C9 179°; C6-O8-C9-C10 -85°	2.5

**CC(=O)c1ccnc2c1CCC[C@H]2O**

conformer	shape	energy above the lowest (kJ/mol)
1	C1-C2-C4-C5 -24°; C12-C13-O14-H27 159°; hydrogen bond O14-H···N7 2.11 Å	0.0
2	C1-C2-C4-C5 24°; C12-C13-O14-H27 174°	3.9
3	C1-C2-C4-C5 136°; C12-C13-O14-H27 161°; hydrogen bond O14-H···N7 2.13 Å	6.2
4	C1-C2-C4-C5 -138°; C12-C13-O14-H27 173°	9.7

**CC(=O)[C@](C)(c1ccccc1)c1cccnn1**

conformer	shape	energy above the lowest (kJ/mol)
1	C1-C2-C4-C5 176°; C2-C4-C6-C7 -91°; C2-C4-C12-C13 171°	0.0
2	C1-C2-C4-C5 47°; C2-C4-C6-C7 -19°; C2-C4-C12-C13 64°	2.4
3	C1-C2-C4-C5 -31°; C2-C4-C6-C7 -153°; C2-C4-C12-C13 66°	3.5
4	C1-C2-C4-C5 176°; C2-C4-C6-C7 39°; C2-C4-C12-C13 -107°	5.4
5	C1-C2-C4-C5 -39°; C2-C4-C6-C7 -68°; C2-C4-C12-C13 175°	7.9

**O/C(=C\OC(F)(F)F)Cc1ccccc1**

conformer	shape	energy above the lowest (kJ/mol)
1	H16-O1-C2-C3 0°; C2-C3-O4-C5 -180°; C3-O4-C5-F6 60°; O1-C2-C9-C10 180°; C2-C9-C10-C11 -90°	0.0
2	H16-O1-C2-C3 1°; C2-C3-O4-C5 -125°; C3-O4-C5-F6 -178°; O1-C2-C9-C10 65°; C2-C9-C10-C11 56°	1.0
3	H16-O1-C2-C3 -2°; C2-C3-O4-C5 -125°; C3-O4-C5-F6 63°; O1-C2-C9-C10 -67°; C2-C9-C10-C11 -77°	1.1
4	H16-O1-C2-C3 -2°; C2-C3-O4-C5 180°; C3-O4-C5-F6 -61°; O1-C2-C9-C10 -67°; C2-C9-C10-C11 -91°	3.8